Computed effects of one substituent (gas phase, 298.15 K, machine-learned potential, ±0.5 kcal/mol)

**Addition of bromine to the C=C bond with BrBr**

{"substituent": "4-aminophenyl", "molecule": "Nc1ccc(N2C=CCC2)cc1", "product": "Nc1ccc(N2CCC(Br)C2Br)cc1", "reaction_enthalpy_kcal_per_mol": -33.5}
{"substituent": "cyclobutyl", "molecule": "C1=CN(C2CCC2)CC1", "product": "BrC1CCN(C2CCC2)C1Br", "reaction_enthalpy_kcal_per_mol": -33.4}
{"substituent": "aminomethyl", "molecule": "NCN1C=CCC1", "product": "NCN1CCC(Br)C1Br", "reaction_enthalpy_kcal_per_mol": -33.0}
{"substituent": "trimethylsilyl", "molecule": "C[Si](C)(C)N1C=CCC1", "product": "C[Si](C)(C)N1CCC(Br)C1Br", "reaction_enthalpy_kcal_per_mol": -32.8}
{"substituent": "4-fluorophenyl", "molecule": "Fc1ccc(N2C=CCC2)cc1", "product": "Fc1ccc(N2CCC(Br)C2Br)cc1", "reaction_enthalpy_kcal_per_mol": -32.7}
{"substituent": "4-chlorophenyl", "molecule": "Clc1ccc(N2C=CCC2)cc1", "product": "Clc1ccc(N2CCC(Br)C2Br)cc1", "reaction_enthalpy_kcal_per_mol": -32.4}
{"substituent": "methylthio", "molecule": "CSN1C=CCC1", "product": "CSN1CCC(Br)C1Br", "reaction_enthalpy_kcal_per_mol": -31.9}
{"substituent": "carboxymethyl", "molecule": "O=C(O)CN1C=CCC1", "product": "O=C(O)CN1CCC(Br)C1Br", "reaction_enthalpy_kcal_per_mol": -31.6}
{"substituent": "4-cyanophenyl", "molecule": "N#Cc1ccc(N2C=CCC2)cc1", "product": "N#Cc1ccc(N2CCC(Br)C2Br)cc1", "reaction_enthalpy_kcal_per_mol": -31.5}
{"substituent": "carbamoyl", "molecule": "NC(=O)N1C=CCC1", "product": "NC(=O)N1CCC(Br)C1Br", "reaction_enthalpy_kcal_per_mol": -31.4}
{"substituent": "H", "molecule": "C1=CNCC1", "product": "BrC1CCNC1Br", "reaction_enthalpy_kcal_per_mol": -31.1}
{"substituent": "methoxycarbonyl", "molecule": "COC(=O)N1C=CCC1", "product": "COC(=O)N1CCC(Br)C1Br", "reaction_enthalpy_kcal_per_mol": -29.7}
{"substituent": "fluoromethyl", "molecule": "FCN1C=CCC1", "product": "FCN1CCC(Br)C1Br", "reaction_enthalpy_kcal_per_mol": -29.1}
{"substituent": "carboxy", "molecule": "O=C(O)N1C=CCC1", "product": "O=C(O)N1CCC(Br)C1Br", "reaction_enthalpy_kcal_per_mol": -28.8}
{"substituent": "methoxy", "molecule": "CON1C=CCC1", "product": "CON1CCC(Br)C1Br", "reaction_enthalpy_kcal_per_mol": -28.7}
{"substituent": "difluoromethyl", "molecule": "FC(F)N1C=CCC1", "product": "FC(F)N1CCC(Br)C1Br", "reaction_enthalpy_kcal_per_mol": -28.3}
{"substituent": "bromo", "molecule": "BrN1C=CCC1", "product": "BrC1CCN(Br)C1Br", "reaction_enthalpy_kcal_per_mol": -28.0}
{"substituent": "trifluoromethyl", "molecule": "FC(F)(F)N1C=CCC1", "product": "FC(F)(F)N1CCC(Br)C1Br", "reaction_enthalpy_kcal_per_mol": -27.5}
{"substituent": "hydroxy", "molecule": "ON1C=CCC1", "product": "ON1CCC(Br)C1Br", "reaction_enthalpy_kcal_per_mol": -27.4}
{"substituent": "nitro", "molecule": "O=[N+]([O-])N1C=CCC1", "product": "O=[N+]([O-])N1CCC(Br)C1Br", "reaction_enthalpy_kcal_per_mol": -26.9}

**Bond dissociation enthalpy**

{"substituent": "cyano", "molecule": "N#CCNC(=O)OCC#N", "product": "[CH2]C#N + N#CCOC([NH])=O", "bond_dissociation_enthalpy_kcal_per_mol": 85.9}
{"substituent": "formyl", "molecule": "N#CCOC(=O)NCC=O", "product": "N#CCOC([NH])=O + [CH2]C=O", "bond_dissociation_enthalpy_kcal_per_mol": 90.9}
{"substituent": "methylthio", "molecule": "CSCNC(=O)OCC#N", "product": "[CH2]SC + N#CCOC([NH])=O", "bond_dissociation_enthalpy_kcal_per_mol": 91.3}
{"substituent": "mercapto", "molecule": "N#CCOC(=O)NCS", "product": "N#CCOC([NH])=O + [CH2]S", "bond_dissociation_enthalpy_kcal_per_mol": 91.9}
{"substituent": "acetyl", "molecule": "CC(=O)CNC(=O)OCC#N", "product": "[CH2]C(C)=O + N#CCOC([NH])=O", "bond_dissociation_enthalpy_kcal_per_mol": 93.1}
{"substituent": "carboxy", "molecule": "N#CCOC(=O)NCC(=O)O", "product": "N#CCOC([NH])=O + [CH2]C(=O)O", "bond_dissociation_enthalpy_kcal_per_mol": 93.2}
{"substituent": "methoxycarbonyl", "molecule": "COC(=O)CNC(=O)OCC#N", "product": "[CH2]C(=O)OC + N#CCOC([NH])=O", "bond_dissociation_enthalpy_kcal_per_mol": 93.8}
{"substituent": "acetamido", "molecule": "CC(=O)NCNC(=O)OCC#N", "product": "[CH2]NC(C)=O + N#CCOC([NH])=O", "bond_dissociation_enthalpy_kcal_per_mol": 95.9}
{"substituent": "H", "molecule": "CNC(=O)OCC#N", "product": "[CH3] + N#CCOC([NH])=O", "bond_dissociation_enthalpy_kcal_per_mol": 96.7}
{"substituent": "bromo", "molecule": "N#CCOC(=O)NCBr", "product": "N#CCOC([NH])=O + [CH2]Br", "bond_dissociation_enthalpy_kcal_per_mol": 97.3}
{"substituent": "methyl", "molecule": "CCNC(=O)OCC#N", "product": "[CH2]C + N#CCOC([NH])=O", "bond_dissociation_enthalpy_kcal_per_mol": 97.9}
{"substituent": "trifluoromethyl", "molecule": "N#CCOC(=O)NCC(F)(F)F", "product": "N#CCOC([NH])=O + [CH2]C(F)(F)F", "bond_dissociation_enthalpy_kcal_per_mol": 98.2}
{"substituent": "ethyl", "molecule": "CCCNC(=O)OCC#N", "product": "[CH2]CC + N#CCOC([NH])=O", "bond_dissociation_enthalpy_kcal_per_mol": 98.4}
{"substituent": "isopropyl", "molecule": "CC(C)CNC(=O)OCC#N", "product": "[CH2]C(C)C + N#CCOC([NH])=O", "bond_dissociation_enthalpy_kcal_per_mol": 99.0}
{"substituent": "hydroxy", "molecule": "N#CCOC(=O)NCO", "product": "N#CCOC([NH])=O + [CH2]O", "bond_dissociation_enthalpy_kcal_per_mol": 99.5}
{"substituent": "hydroxymethyl", "molecule": "N#CCOC(=O)NCCO", "product": "N#CCOC([NH])=O + [CH2]CO", "bond_dissociation_enthalpy_kcal_per_mol": 99.6}
{"substituent": "aminomethyl", "molecule": "N#CCOC(=O)NCCN", "product": "N#CCOC([NH])=O + [CH2]CN", "bond_dissociation_enthalpy_kcal_per_mol": 100.3}
{"substituent": "benzyl", "molecule": "N#CCOC(=O)NCCc1ccccc1", "product": "N#CCOC([NH])=O + [CH2]Cc1ccccc1", "bond_dissociation_enthalpy_kcal_per_mol": 100.6}
{"substituent": "acetoxy", "molecule": "CC(=O)OCNC(=O)OCC#N", "product": "[CH2]OC(C)=O + N#CCOC([NH])=O", "bond_dissociation_enthalpy_kcal_per_mol": 101.0}
{"substituent": "fluoro", "molecule": "N#CCOC(=O)NCF", "product": "N#CCOC([NH])=O + [CH2]F", "bond_dissociation_enthalpy_kcal_per_mol": 102.8}

{"substituent": "methyl", "molecule": "CCC(C)CCN", "product": "[CH2]C(CC)CCN + [H]", "bond_dissociation_enthalpy_kcal_per_mol": 101.1}
{"substituent": "isopropyl", "molecule": "CC(C)CC(C)CCN", "product": "[CH2]C(CCN)CC(C)C + [H]", "bond_dissociation_enthalpy_kcal_per_mol": 101.1}
{"substituent": "hydroxy", "molecule": "CC(CO)CCN", "product": "[CH2]C(CO)CCN + [H]", "bond_dissociation_enthalpy_kcal_per_mol": 101.2}
{"substituent": "ethyl", "molecule": "CCCC(C)CCN", "product": "[CH2]C(CCC)CCN + [H]", "bond_dissociation_enthalpy_kcal_per_mol": 101.2}
{"substituent": "benzyl", "molecule": "CC(CCN)CCc1ccccc1", "product": "[CH2]C(CCN)CCc1ccccc1 + [H]", "bond_dissociation_enthalpy_kcal_per_mol": 101.3}
{"substituent": "tert-butyl", "molecule": "CC(CCN)CC(C)(C)C", "product": "[CH2]C(CCN)CC(C)(C)C + [H]", "bond_dissociation_enthalpy_kcal_per_mol": 101.3}
{"substituent": "amino", "molecule": "CC(CN)CCN", "product": "[CH2]C(CN)CCN + [H]", "bond_dissociation_enthalpy_kcal_per_mol": 101.3}
{"substituent": "cyclopropyl", "molecule": "CC(CCN)CC1CC1", "product": "[CH2]C(CCN)CC1CC1 + [H]", "bond_dissociation_enthalpy_kcal_per_mol": 101.4}
{"substituent": "acetoxy", "molecule": "CC(=O)OCC(C)CCN", "product": "[CH2]C(CCN)COC(C)=O + [H]", "bond_dissociation_enthalpy_kcal_per_mol": 101.5}
{"substituent": "carbamoyl", "molecule": "CC(CCN)CC(N)=O", "product": "[CH2]C(CCN)CC(N)=O + [H]", "bond_dissociation_enthalpy_kcal_per_mol": 101.5}
{"substituent": "aminomethyl", "molecule": "CC(CCN)CCN", "product": "[CH2]C(CCN)CCN + [H]", "bond_dissociation_enthalpy_kcal_per_mol": 101.5}
{"substituent": "methylthio", "molecule": "CSCC(C)CCN", "product": "[CH2]C(CCN)CSC + [H]", "bond_dissociation_enthalpy_kcal_per_mol": 101.6}
{"substituent": "vinyl", "molecule": "C=CCC(C)CCN", "product": "[CH2]C(CC=C)CCN + [H]", "bond_dissociation_enthalpy_kcal_per_mol": 101.6}
{"substituent": "H", "molecule": "CC(C)CCN", "product": "[CH2]C(C)CCN + [H]", "bond_dissociation_enthalpy_kcal_per_mol": 101.7}
{"substituent": "phenyl", "molecule": "CC(CCN)Cc1ccccc1", "product": "[CH2]C(CCN)Cc1ccccc1 + [H]", "bond_dissociation_enthalpy_kcal_per_mol": 101.7}
{"substituent": "acetamido", "molecule": "CC(=O)NCC(C)CCN", "product": "[CH2]C(CCN)CNC(C)=O + [H]", "bond_dissociation_enthalpy_kcal_per_mol": 102.0}
{"substituent": "fluoro", "molecule": "CC(CF)CCN", "product": "[CH2]C(CF)CCN + [H]", "bond_dissociation_enthalpy_kcal_per_mol": 102.1}
{"substituent": "cyano", "molecule": "CC(CC#N)CCN", "product": "[CH2]C(CC#N)CCN + [H]", "bond_dissociation_enthalpy_kcal_per_mol": 102.3}
{"substituent": "nitro", "molecule": "CC(CCN)C[N+](=O)[O-]", "product": "[CH2]C(CCN)C[N+](=O)[O-] + [H]", "bond_dissociation_enthalpy_kcal_per_mol": 102.6}
{"substituent": "hydroxymethyl", "molecule": "CC(CCN)CCO", "product": "[CH2]C(CCN)CCO + [H]", "bond_dissociation_enthalpy_kcal_per_mol": 103.3}